Bond strengths (calculated, gas phase, 298.15 K, from a machine-learned potential, ±0.02 eV)

CCN(C)C(=O)COC(C)=O:

| bond | radicals formed | bond dissociation enthalpy (eV) |
| --- | --- | --- |
| C-H | [CH2]CN(C)C(=O)COC(C)=O + [H] (hydrogen atom) | 4.437 |
| C-O | CCN(C)C(=O)C[O] + C[C]=O (acetyl radical) | 4.338 |
| C-H | [CH2]C(=O)OCC(=O)N(C)CC + [H] (hydrogen atom) | 4.296 |
| C-C | CCN(C)C(=O)CO[C]=O + [CH3] (methyl radical) | 4.168 |
| C-H | CCN(C)C(=O)[CH]OC(C)=O + [H] (hydrogen atom) | 4.082 |
| C-H | C[CH]N(C)C(=O)COC(C)=O + [H] (hydrogen atom) | 4.036 |
| C-H | [CH2]N(CC)C(=O)COC(C)=O + [H] (hydrogen atom) | 3.995 |
| C-N | CC[N]C + CC(=O)OC[C]=O | 3.950 |
| C-N | [CH2]C (ethyl radical) + C[N]C(=O)COC(C)=O | 3.858 |
| C-N | CC[N]C(=O)COC(C)=O + [CH3] (methyl radical) | 3.820 |
| C-O | [CH2]C(=O)N(C)CC + CC([O])=O | 3.649 |
| C-C | CCN(C)[C]=O + [CH2]OC(C)=O | 3.612 |
| C-C | [CH3] (methyl radical) + [CH2]N(C)C(=O)COC(C)=O | 3.575 |

CCN(C)C(=O)CS:

| bond | radicals formed | bond dissociation enthalpy (eV) |
| --- | --- | --- |
| C-H | [CH2]CN(C)C(=O)CS + [H] (hydrogen atom) | 4.418 |
| C-H | C[CH]N(C)C(=O)CS + [H] (hydrogen atom) | 4.041 |
| C-H | [CH2]N(CC)C(=O)CS + [H] (hydrogen atom) | 4.010 |
| C-N | CC[N]C + O=[C]CS | 3.927 |
| C-N | [CH2]C (ethyl radical) + C[N]C(=O)CS | 3.870 |
| C-N | CC[N]C(=O)CS + [CH3] (methyl radical) | 3.830 |
| S-H | CCN(C)C(=O)C[S] + [H] (hydrogen atom) | 3.799 |
| C-H | CCN(C)C(=O)[CH]S + [H] (hydrogen atom) | 3.667 |
| C-C | [CH3] (methyl radical) + [CH2]N(C)C(=O)CS | 3.572 |
| C-C | CCN(C)[C]=O + [CH2]S | 3.397 |
| C-S | [CH2]C(=O)N(C)CC + [SH] (sulfanyl radical) | 3.074 |

CCN(C)C(=O)CSC:

| bond | radicals formed | bond dissociation enthalpy (eV) |
| --- | --- | --- |
| C-H | [CH2]CN(C)C(=O)CSC + [H] (hydrogen atom) | 4.421 |
| C-H | [CH2]SCC(=O)N(C)CC + [H] (hydrogen atom) | 4.091 |
| C-H | C[CH]N(C)C(=O)CSC + [H] (hydrogen atom) | 4.044 |
| C-H | [CH2]N(CC)C(=O)CSC + [H] (hydrogen atom) | 4.015 |
| C-N | CC[N]C + CSC[C]=O | 3.947 |
| C-N | [CH2]C (ethyl radical) + C[N]C(=O)CSC | 3.869 |
| C-N | CC[N]C(=O)CSC + [CH3] (methyl radical) | 3.850 |
| C-H | CCN(C)C(=O)[CH]SC + [H] (hydrogen atom) | 3.813 |
| C-C | [CH3] (methyl radical) + [CH2]N(C)C(=O)CSC | 3.596 |
| C-C | CCN(C)[C]=O + [CH2]SC | 3.382 |
| C-S | CCN(C)C(=O)C[S] + [CH3] (methyl radical) | 3.264 |
| C-S | [CH2]C(=O)N(C)CC + C[S] | 3.049 |

CCN(C)C(=O)Cc1cccs1:

| bond | radicals formed | bond dissociation enthalpy (eV) |
| --- | --- | --- |
| C-H | CCN(C)C(=O)Cc1cc[c]s1 + [H] (hydrogen atom) | 5.105 |
| C-H | CCN(C)C(=O)Cc1[c]ccs1 + [H] (hydrogen atom) | 5.021 |
| C-H | CCN(C)C(=O)Cc1c[c]cs1 + [H] (hydrogen atom) | 5.000 |
| C-C | [CH2]C(=O)N(C)CC + [c]1cccs1 | 4.555 |
| C-H | [CH2]CN(C)C(=O)Cc1cccs1 + [H] (hydrogen atom) | 4.442 |
| C-H | C[CH]N(C)C(=O)Cc1cccs1 + [H] (hydrogen atom) | 4.065 |
| C-H | [CH2]N(CC)C(=O)Cc1cccs1 + [H] (hydrogen atom) | 4.015 |
| C-N | CC[N]C + O=[C]Cc1cccs1 | 3.980 |
| C-N | [CH2]C (ethyl radical) + C[N]C(=O)Cc1cccs1 | 3.890 |
| C-N | CC[N]C(=O)Cc1cccs1 + [CH3] (methyl radical) | 3.844 |
| C-C | [CH3] (methyl radical) + [CH2]N(C)C(=O)Cc1cccs1 | 3.599 |
| C-H | CCN(C)C(=O)[CH]c1cccs1 + [H] (hydrogen atom) | 3.591 |
| C-C | CCN(C)[C]=O + [CH2]c1cccs1 | 3.068 |